# Computed vibrations (gas phase, harmonic)

## NCOc1scnc1NC(=O)NC1CCCCCC1, C12H20N4O2S

Vibrational wavenumbers, cm⁻¹: 22, 34, 40, 59, 65, 74, 96, 114, 120, 176, 191, 214, 254, 261, 289, 317, 332, 357, 384, 403, 409, 424, 457, 477, 504, 516, 542, 576, 587, 624, 664, 711, 738, 753, 767, 781, 799, 815, 820, 842, 862, 877, 881, 889, 940, 943, 973, 984, 1023, 1034, 1046, 1079, 1095, 1121, 1139, 1166, 1180, 1210, 1216, 1228, 1234, 1255, 1257, 1289, 1300, 1313, 1323, 1327, 1353, 1365, 1376, 1383, 1392, 1395, 1402, 1412, 1413, 1422, 1458, 1487, 1489, 1492, 1494, 1496, 1510, 1512, 1528, 1580, 1618, 1681, 1759, 3001, 3012, 3013, 3018, 3028, 3037, 3059, 3062, 3066, 3068, 3072, 3078, 3089, 3092, 3129, 3231, 3545, 3578, 3599, 3639
Zero-point energy: 9.003 eV
Entropy at 298.15 K (vibrations below 60 cm^-1 counted as 60): 590.7 J/(mol K)
Rotational constants (GHz): 0.541, 0.206, 0.189

## CCc1cccc(C(=O)Oc2ccn[nH]2)c1, C12H12N2O2

Vibrational wavenumbers, cm⁻¹: 24, 27, 44, 73, 91, 128, 173, 209, 235, 264, 313, 327, 372, 390, 434, 480, 522, 577, 587, 664, 665, 705, 710, 724, 758, 779, 792, 822, 826, 892, 904, 927, 932, 951, 994, 1004, 1018, 1040, 1050, 1072, 1093, 1114, 1124, 1130, 1189, 1220, 1253, 1273, 1291, 1311, 1334, 1347, 1363, 1376, 1414, 1443, 1478, 1496, 1504, 1514, 1523, 1524, 1611, 1634, 1657, 1778, 3038, 3046, 3087, 3120, 3121, 3172, 3191, 3200, 3225, 3259, 3286, 3680
Zero-point energy: 6.070 eV
Entropy at 298.15 K (vibrations below 60 cm^-1 counted as 60): 497.9 J/(mol K)
Rotational constants (GHz): 1.635, 0.228, 0.204

## NCSCO, C2H7NOS

Vibrational wavenumbers, cm⁻¹: 123, 181, 260, 283, 370, 450, 674, 699, 732, 869, 912, 1006, 1052, 1084, 1150, 1233, 1299, 1325, 1379, 1471, 1487, 1502, 1640, 3014, 3029, 3089, 3124, 3486, 3577, 3661
Zero-point energy: 2.738 eV
Entropy at 298.15 K (vibrations below 60 cm^-1 counted as 60): 326.5 J/(mol K)
Rotational constants (GHz): 4.949, 3.590, 2.333